Heats of reaction (computed, isolated molecules, 298.15 K, ±3 kJ/mol):

reaction: type, reaction enthalpy (kJ/mol), ΔG (kJ/mol)
Nc1cccc(C(=O)O)n1 + methanol (CO) = COC(=O)c1cccc(N)n1 + water (O): esterification with methanol, -7, -3